**Conformers, calculated (isolated molecules, atoms numbered as in the SMILES, hydrogens last, machine-learned potential, ±0.4 kJ/mol)**

C/C=C\C(=O)O

conformer: shape, energy above the lowest (kJ/mol)
1: C2-C3-C4-O5 0°; C3-C4-O6-H12 180°, 0.00
2: C2-C3-C4-O5 180°; C3-C4-O6-H12 180°, 5.60
3: C2-C3-C4-O5 -11°; C3-C4-O6-H12 -1°, 22.12
4: C2-C3-C4-O5 136°; C3-C4-O6-H12 -6°, 27.80

12
C/C=C\C(=O)O conformer 1, 0.00 kJ/mol
C 1.168 -0.519 -1.239
C -0.094 0.266 -1.113
C -0.809 0.521 -0.010
C -0.477 0.054 1.349
O 0.460 -0.624 1.693
O -1.400 0.494 2.235
H 1.507 -0.907 -0.287
H 1.946 0.112 -1.671
H 1.015 -1.346 -1.934
H -0.480 0.684 -2.036
H -1.709 1.113 -0.082
H -1.126 0.151 3.094

12
C/C=C\C(=O)O conformer 2, 5.60 kJ/mol
C 0.862 1.367 -0.321
C 0.347 0.177 -1.058
C -0.359 -0.875 -0.621
C -0.850 -1.177 0.735
O -1.488 -2.169 0.991
O -0.543 -0.270 1.689
H 0.608 1.359 0.730
H 1.947 1.414 -0.426
H 0.467 2.275 -0.778
H 0.584 0.163 -2.117
H -0.639 -1.646 -1.324
H -0.935 -0.616 2.501

12
C/C=C\C(=O)O conformer 3, 22.12 kJ/mol
C -0.257 1.761 0.063
C -0.247 0.509 0.871
C -0.025 -0.745 0.457
C 0.264 -1.149 -0.940
O 0.161 -0.457 -1.915
O 0.679 -2.434 -1.079
H 0.417 2.491 0.514
H 0.023 1.586 -0.968
H -1.256 2.200 0.087
H -0.440 0.632 1.932
H -0.049 -1.536 1.197
H 0.730 -2.856 -0.218

12
C/C=C\C(=O)O conformer 4, 27.80 kJ/mol
C -0.621 -1.372 0.188
C 0.726 -0.733 0.054
C 1.016 0.572 0.012
C 0.041 1.693 0.100
O 0.228 2.668 0.770
O -1.089 1.581 -0.641
H -0.595 -2.113 0.986
H -1.407 -0.658 0.420
H -0.888 -1.907 -0.725
H 1.566 -1.418 0.026
H 2.047 0.894 0.001
H -1.024 0.796 -1.192

C/C=C\C(C)(C)C

1: C2-C3-C4-C5 -62°, 0.00
2: C2-C3-C4-C5 0°, 4.18